Computed conformers (isolated molecules, atoms numbered as in the SMILES, hydrogens last, machine-learned potential, ±0.004 eV):

**CN(C)c1cccc2ccc(C3CC3)cc12**

conformer: shape | ΔE (eV)
1: C1-N2-C4-C5 109°; C10-C11-C12-C13 35° | 0.000
2: C1-N2-C4-C5 108°; C10-C11-C12-C13 -145° | 0.008
3: C1-N2-C4-C5 -109°; C10-C11-C12-C13 -136° | 0.041

**CN(C)c1cccc2ccc(F)cc12**

1: C1-N2-C4-C5 -20° | 0.000
2: C1-N2-C4-C5 -111° | 0.202
3: C1-N2-C4-C5 -62° | 0.263

**COC(=O)c1ccc2cccc(Br)c2c1**

1: C1-O2-C3-O4 0°; O2-C3-C5-C6 -179° | 0.000
2: C1-O2-C3-O4 0°; O2-C3-C5-C6 0° | 0.018

**COC(=O)c1ccc2cccc(C#N)c2c1**

1: C1-O2-C3-O4 0°; O2-C3-C5-C6 180° | 0.000
2: C1-O2-C3-O4 0°; O2-C3-C5-C6 0° | 0.031